# Deprotonation enthalpies, computed (gas phase, 298.15 K, from a machine-learned potential, ±1.9 kJ/mol)

## NCC1OCOO1

ion formed: atom, deprotonation enthalpy (kJ/mol)
[NH-]CC1OCOO1: N, 1630

## O=C(O)C1OCOO1

O=C([O-])C1OCOO1: O, 1394

## O=C(O)CC1OCOO1

O=C([O-])CC1OCOO1: O, 1416
O=C(O)[CH-]C1OCOO1: C, 1473

## OB(O)C1OCOO1

[O-]B(O)C1OCOO1: O, 1461

## OC1OCOO1

[O-]C1OCOO1: O, 1457

## SC1OCOO1

[S-]C1OCOO1: S, 1411